Calculated positions (nm), a relaxed molecule. Atoms in the order of the SMILES, hydrogens last

**O=C(S)C[SiH3]**

11
O=C(S)C[SiH3]
O 0.1332 0.0058 -0.1158
C 0.0170 0.0361 -0.1062
S -0.0738 0.1130 -0.2393
C -0.0654 0.0131 0.0179
Si 0.0359 -0.0700 0.1532
H 0.0307 0.1147 -0.3228
H -0.1049 0.1090 0.0520
H -0.1525 -0.0474 -0.0084
H 0.0830 -0.2017 0.1076
H 0.1495 0.0153 0.1915
H -0.0527 -0.0879 0.2699